Isomers of C5H3N5O2S2, calculated (gas phase, 298.15 K, machine-learned potential, ±3 kJ/mol)

isomer,relative enthalpy (kJ/mol)
O=S(=O)(c1ccncn1)c1nnsn1,0.0
O=S(=O)(c1cncnn1)c1cnns1,109.2